Calculated positions (Å), a relaxed molecule. Atoms in the order of the SMILES, hydrogens last

# COCC(=O)Cc1ccccc1

24
COCC(=O)Cc1ccccc1
C 0.538 3.163 0.131
O -0.167 2.202 -0.625
C 0.701 1.439 -1.425
C -0.054 0.295 -2.074
O 0.335 -0.168 -3.122
C -1.223 -0.284 -1.309
C -0.710 -0.998 -0.080
C -0.846 -0.445 1.192
C -0.346 -1.109 2.307
C 0.303 -2.329 2.161
C 0.450 -2.883 0.894
C -0.051 -2.221 -0.219
H -0.194 3.723 0.704
H 1.242 2.677 0.814
H 1.091 3.848 -0.517
H 1.162 2.041 -2.214
H 1.503 0.999 -0.816
H -1.736 -0.976 -1.974
H -1.897 0.518 -1.017
H -1.344 0.509 1.302
H -0.465 -0.673 3.289
H 0.690 -2.846 3.028
H 0.954 -3.833 0.772
H 0.065 -2.651 -1.206

Bonds of each atom but hydrogen, with their lengths:
C1: O2 1.411, H13 1.085, H14 1.095, H15 1.093
O2: C1 1.411, C3 1.406
C3: O2 1.406, C4 1.517, H16 1.094, H17 1.099
C4: C3 1.517, O5 1.210, C6 1.512
O5: C4 1.210
C6: C4 1.512, C7 1.511, H18 1.088, H19 1.088
C7: C6 1.511, C8 1.394, C12 1.396
C8: C7 1.394, C9 1.391, H20 1.082
C9: C8 1.391, C10 1.390, H21 1.081
C10: C9 1.390, C11 1.391, H22 1.081
C11: C10 1.391, C12 1.389, H23 1.082
C12: C7 1.396, C11 1.389, H24 1.083

Double bond: C4=O5
Aromatic bonds: C7:C8, C7:C12, C8:C9, C9:C10, C10:C11, C11:C12